# Bond strengths (computed, gas phase, 298.15 K, machine-learned potential, ±2 kJ/mol)

## CCN(C)C=CC(=O)O

bond: radicals formed, bond dissociation enthalpy (kJ/mol)
- C-N: CC[N]C=CC(=O)O + methyl radical ([CH3]), 301.7
- C-N: ethyl radical ([CH2]C) + C[N]C=CC(=O)O, 308.6
- C-C: methyl radical ([CH3]) + [CH2]N(C)C=CC(=O)O, 339.4
- C-H: [CH2]N(C=CC(=O)O)CC + hydrogen atom ([H]), 382.7
- C-H: C[CH]N(C)C=CC(=O)O + hydrogen atom ([H]), 386.0
- C-H: [CH2]CN(C)C=CC(=O)O + hydrogen atom ([H]), 427.6
- C-N: CC[N]C + [CH]=CC(=O)O, 430.1
- C-H: CCN(C)[C]=CC(=O)O + hydrogen atom ([H]), 448.8
- C-O: CCN(C)C=C[C]=O + hydroxyl radical ([OH]), 449.7
- O-H: CCN(C)C=CC([O])=O + hydrogen atom ([H]), 453.9
- C-C: [CH]=CN(C)CC + O=[C]O, 468.3
- C-H: CCN(C)C=[C]C(=O)O + hydrogen atom ([H]), 480.0

## C#Cc1nc(CC)cs1

- C-C: C#Cc1nc([CH2])cs1 + methyl radical ([CH3]), 330.7
- C-H: C#Cc1nc([CH]C)cs1 + hydrogen atom ([H]), 369.0
- C-H: C#Cc1nc(C[CH2])cs1 + hydrogen atom ([H]), 427.0
- C-C: C#Cc1n[c]cs1 + ethyl radical ([CH2]C), 444.4
- C-H: C#Cc1nc(CC)[c]s1 + hydrogen atom ([H]), 494.4
- C-H: [C]#Cc1nc(CC)cs1 + hydrogen atom ([H]), 544.1
- C-C: [C]#C + CCc1cs[c]n1, 571.4